Electron affinities of radicals (computed, isolated molecules, 298.15 K, from a machine-learned potential, ±0.5 kcal/mol)

radical: anion | electron affinity (kcal/mol)
[CH2]S(=O)(=O)C1CCCCC1N: [CH2-]S(=O)(=O)C1CCCCC1N | 54.1
CS(=O)(=O)[C]1CCCCC1N: CS(=O)(=O)[C-]1CCCCC1N | 42.3
CS(=O)(=O)C1CCCCC1[NH]: CS(=O)(=O)C1CCCCC1[NH-] | 37.6
[CH2]C(=O)ONC(=O)N[N+](=O)[O-]: [CH2-]C(=O)ONC(=O)N[N+](=O)[O-] | 65.9
CC(=O)O[N]C(=O)N[N+](=O)[O-]: CC(=O)O[N-]C(=O)N[N+](=O)[O-] | 83.6
[CH2]S(=O)(=O)C(CCl)=NO: [CH2-]S(=O)(=O)C(CCl)=NO | 72.0
CS(=O)(=O)C(CCl)=N[O]: CS(=O)(=O)C(CCl)=N[O-] | 68.3
NC([O])C=CC(=O)C=O: NC([O-])C=CC(=O)C=O | 66.5